Computed reaction enthalpies from bond strengths (gas phase, 298.15 K, bond dissociation enthalpies in kJ/mol, ±1.9 kJ/mol)

N#CCCOC(=O)O + [H][H] → O + N#CCCOC=O; broken O-C in N#CCCOC(=O)O 471.9, H-H in [H][H] 435.4; formed O-H in O 496.4, C-H in N#CCCOC=O 418.7; ΔH 907.3 - 915.1 = -7.8 kJ/mol

NCOC(=O)O + CCl → CCOC(=O)O + NCl; broken C-N in NCOC(=O)O 384.0, C-Cl in CCl 349.7; formed C-C in CCOC(=O)O 381.5, N-Cl in NCl 256.4; ΔH 733.7 - 637.9 = 95.8 kJ/mol